Enthalpies of isomers of C8H17NS (computed, gas phase, 298.15 K, from a machine-learned potential, ±0.5 kcal/mol)

{"isomer": "CC(C)(C)[C@@H]1NCCCS1", "enthalpy_above_the_lowest_of_these_kcal_per_mol": 0.0}
{"isomer": "CC(C)(C)[C@@H]1CCN(S)C1", "enthalpy_above_the_lowest_of_these_kcal_per_mol": 12.2}
{"isomer": "CC(C)(C)N1CCCSC1", "enthalpy_above_the_lowest_of_these_kcal_per_mol": 9.6}
{"isomer": "CC(C)(C)N1CC[C@@H](S)C1", "enthalpy_above_the_lowest_of_these_kcal_per_mol": 8.1}
{"isomer": "CC(C)N1CCC(S)CC1", "enthalpy_above_the_lowest_of_these_kcal_per_mol": 4.9}
{"isomer": "CCCNC1CCSCC1", "enthalpy_above_the_lowest_of_these_kcal_per_mol": 4.4}
{"isomer": "CSN1CC[C@@H](C(C)C)C1", "enthalpy_above_the_lowest_of_these_kcal_per_mol": 14.3}
{"isomer": "CS[C@@H]1CCN(C(C)C)C1", "enthalpy_above_the_lowest_of_these_kcal_per_mol": 10.5}